Calculated vibrations (gas phase, harmonic):

CCO[C@@]1(CC)CC[C@]2(NC)CCCC[C@@H]3SCSC[C@]32C1, C18H33NOS2

Frequencies (harmonic, cm-1): 48, 78, 84, 98, 110, 113, 143, 152, 169, 186, 191, 200, 212, 226, 230, 243, 248, 264, 272, 283, 295, 302, 325, 330, 342, 368, 381, 385, 404, 415, 444, 461, 480, 502, 522, 549, 566, 577, 644, 682, 713, 733, 738, 755, 765, 785, 792, 812, 823, 825, 841, 848, 864, 881, 904, 924, 938, 970, 979, 985, 996, 1006, 1015, 1042, 1047, 1071, 1079, 1091, 1097, 1103, 1112, 1123, 1132, 1138, 1140, 1154, 1158, 1161, 1172, 1185, 1208, 1216, 1220, 1227, 1248, 1253, 1258, 1264, 1278, 1293, 1304, 1312, 1317, 1321, 1333, 1345, 1365, 1368, 1376, 1384, 1389, 1393, 1397, 1402, 1404, 1419, 1433, 1436, 1462, 1470, 1476, 1485, 1490, 1492, 1496, 1498, 1500, 1501, 1506, 1511, 1513, 1513, 1521, 1522, 1533, 1536, 2987, 3021, 3022, 3028, 3029, 3031, 3039, 3040, 3041, 3044, 3045, 3048, 3050, 3060, 3062, 3066, 3067, 3067, 3076, 3081, 3084, 3091, 3102, 3103, 3108, 3118, 3122, 3123, 3124, 3130, 3132, 3152, 3549
Zero-point energy: 13.480 eV
Entropy at 298.15 K (vibrations below 60 cm^-1 counted as 60): 635.8 J/(mol K)
Rotational constants (GHz): 0.318, 0.226, 0.174

CCO[C@@]1(CC)CCCN(/C=N/O)C1, C10H20N2O2

Frequencies (harmonic, cm-1): 35, 46, 62, 91, 128, 147, 159, 181, 222, 229, 241, 262, 293, 305, 317, 339, 344, 367, 415, 442, 476, 498, 532, 585, 673, 759, 787, 831, 854, 877, 896, 924, 946, 955, 969, 983, 1002, 1027, 1057, 1076, 1088, 1116, 1136, 1152, 1177, 1180, 1190, 1229, 1243, 1265, 1281, 1299, 1311, 1316, 1342, 1366, 1370, 1385, 1395, 1403, 1405, 1416, 1422, 1435, 1473, 1479, 1487, 1490, 1492, 1501, 1506, 1507, 1513, 1518, 1533, 1694, 2952, 2974, 3002, 3029, 3033, 3045, 3046, 3048, 3056, 3069, 3085, 3099, 3113, 3120, 3123, 3127, 3128, 3133, 3137, 3860
Zero-point energy: 8.222 eV
Entropy at 298.15 K (vibrations below 60 cm^-1 counted as 60): 517.5 J/(mol K)
Rotational constants (GHz): 0.899, 0.445, 0.386